Distorted molecules: calculated positions (Å), relaxed positions (Å), forces (eV/Å, ±0.009) and work on the way back, half of force times distance (eV); atoms in the order of the SMILES, hydrogens last

COc1ccc(C=C=C[S@](C)=O)cc1:

atom,x (Å),y (Å),z (Å),x0 (Å),y0 (Å),z0 (Å),Fx (eV/Å),Fy (eV/Å),Fz (eV/Å),work (eV)
C1,0.757,-2.059,4.854,0.769,-2.020,4.813,-0.127,3.012,-1.345,0.086
O2,1.494,-1.523,3.693,1.487,-1.535,3.695,-0.083,-0.799,1.606,0.007
C3,0.776,-1.170,2.624,0.763,-1.193,2.599,-0.119,-0.155,-1.158,0.017
C4,-0.597,-1.304,2.544,-0.622,-1.288,2.510,-0.943,1.199,-2.528,0.064
C5,-1.261,-0.885,1.308,-1.255,-0.910,1.327,0.726,-0.691,1.761,0.028
C6,-0.514,-0.398,0.240,-0.536,-0.439,0.236,-2.030,-0.469,-0.071,0.032
C7,-1.240,-0.057,-0.999,-1.246,-0.053,-0.989,-0.303,-0.047,0.573,0.004
C8,-0.683,0.348,-2.105,-0.668,0.367,-2.091,1.017,0.933,-1.771,0.004
C9,-0.083,0.846,-3.189,-0.073,0.840,-3.151,-0.790,-0.546,1.852,0.033
S10,0.284,2.582,-3.294,0.282,2.590,-3.273,0.807,0.187,0.282,0.003
C11,-0.647,2.862,-4.781,-0.672,2.853,-4.774,-1.027,-0.352,-0.070,0.014
O12,1.730,2.723,-3.654,1.703,2.713,-3.668,-0.792,-0.189,0.104,0.011
C13,0.850,-0.329,0.355,0.860,-0.346,0.347,2.084,0.374,-0.739,0.010
C14,1.517,-0.720,1.485,1.500,-0.718,1.510,-1.181,-0.102,1.346,0.027
H15,0.032,-1.268,5.190,0.069,-1.272,5.185,0.770,-0.735,-0.048,0.016
H16,0.216,-2.925,4.623,0.226,-2.935,4.566,-0.629,-1.334,-0.583,0.020
H17,1.510,-2.248,5.562,1.510,-2.234,5.575,0.728,-0.149,0.913,0.005
H18,-1.204,-1.645,3.346,-1.214,-1.649,3.336,-0.235,-0.249,0.453,-0.001
H19,-2.354,-0.990,1.236,-2.333,-0.985,1.261,0.642,0.106,0.026,0.007
H20,-2.328,-0.151,-0.972,-2.327,-0.130,-0.978,0.245,0.013,0.000,0.000
H21,0.309,0.229,-3.966,0.299,0.231,-3.969,0.214,-0.338,-0.537,-0.001
H22,-0.317,2.173,-5.562,-0.295,2.186,-5.547,0.065,0.219,0.044,0.002
H23,-0.492,3.902,-5.050,-0.517,3.888,-5.067,-0.012,0.023,-0.164,0.001
H24,-1.722,2.669,-4.545,-1.724,2.666,-4.569,0.805,0.245,-0.196,0.001
H25,1.459,0.033,-0.489,1.438,0.024,-0.489,-0.459,-0.163,0.395,0.006
H26,2.570,-0.634,1.605,2.574,-0.650,1.603,0.626,0.006,-0.144,0.001

Sum of the work: 0.398 eV. Energy above the relaxed shape: 0.401 eV

O[C@@H](C1CC1)[C@H](O)CCF:

atom,x (Å),y (Å),z (Å),x0 (Å),y0 (Å),z0 (Å),Fx (eV/Å),Fy (eV/Å),Fz (eV/Å),work (eV)
O1,-0.628,1.288,1.874,-0.642,1.303,1.899,-2.139,0.484,1.815,0.041
C2,-0.235,0.255,1.048,-0.229,0.259,1.016,0.759,-0.845,-1.148,0.019
C3,-1.415,-0.349,0.326,-1.406,-0.350,0.314,1.324,1.134,-0.649,0.009
C4,-1.401,-1.803,-0.003,-1.400,-1.817,0.001,0.380,-0.644,-0.817,0.003
C5,-2.242,-1.261,1.078,-2.283,-1.293,1.097,-2.672,-1.406,1.843,0.095
C6,0.783,0.898,0.103,0.776,0.920,0.082,-0.258,0.563,-0.343,0.011
O7,0.193,2.004,-0.598,0.167,2.003,-0.602,-0.096,-0.238,0.223,0.001
C8,1.298,-0.033,-0.961,1.321,-0.025,-0.967,0.619,0.482,-0.340,0.010
C9,2.474,0.597,-1.733,2.451,0.593,-1.752,-1.981,-1.515,-1.474,0.040
F10,3.510,0.808,-0.928,3.547,0.790,-0.915,1.735,0.057,1.321,0.040
H11,-1.490,1.016,2.301,-1.464,1.027,2.310,1.534,0.565,-0.671,0.020
H12,0.295,-0.535,1.623,0.290,-0.522,1.587,-0.242,0.150,-0.194,0.005
H13,-1.882,0.301,-0.399,-1.898,0.303,-0.393,-0.032,0.100,0.051,0.001
H14,-0.551,-2.397,0.279,-0.531,-2.387,0.292,0.250,0.025,0.089,0.003
H15,-1.854,-2.128,-0.935,-1.867,-2.137,-0.918,-0.050,0.162,0.244,0.002
H16,-3.339,-1.297,0.941,-3.347,-1.262,0.925,0.780,0.249,-0.047,0.002
H17,-1.986,-1.531,2.111,-1.992,-1.520,2.114,0.131,0.256,-0.504,0.000
H18,1.609,1.297,0.699,1.600,1.289,0.702,0.021,-0.235,0.116,0.001
H19,-0.215,2.564,0.070,-0.232,2.556,0.076,0.040,-0.051,-0.004,0.000
H20,0.484,-0.301,-1.640,0.519,-0.290,-1.658,0.159,0.102,-0.009,0.003
H21,1.662,-0.930,-0.498,1.676,-0.944,-0.496,0.156,-0.605,0.226,0.006
H22,2.759,-0.063,-2.586,2.777,-0.060,-2.561,0.029,0.280,0.675,0.009
H23,2.191,1.532,-2.144,2.167,1.563,-2.154,-0.445,0.929,-0.400,0.022

Sum of the work: 0.342 eV. Energy above the relaxed shape: 0.332 eV

CC(C)C(=O)CC=O:

atom,x (Å),y (Å),z (Å),x0 (Å),y0 (Å),z0 (Å),Fx (eV/Å),Fy (eV/Å),Fz (eV/Å),work (eV)
C1,0.534,0.939,-2.000,0.508,0.975,-1.999,-1.161,1.329,-0.201,0.039
C2,0.603,0.074,-0.779,0.605,0.112,-0.755,-0.518,2.341,1.094,0.057
C3,1.214,0.878,0.410,1.210,0.884,0.424,-2.686,-0.213,0.811,0.010
C4,-0.713,-0.408,-0.302,-0.747,-0.419,-0.337,-2.716,0.181,-1.845,0.077
O5,-1.784,-0.015,-0.810,-1.790,-0.017,-0.803,1.818,-0.494,1.146,-0.001
C6,-0.766,-1.454,0.756,-0.770,-1.458,0.776,-0.749,-0.973,1.088,0.014
C7,-1.362,-0.858,2.090,-1.377,-0.844,2.017,-6.995,0.854,-11.870,0.492
O8,-0.806,-0.828,3.030,-0.828,-0.832,3.090,5.888,0.173,10.810,0.259
H9,1.533,1.291,-2.284,1.497,1.325,-2.288,-0.339,-0.062,0.003,0.005
H10,0.049,0.428,-2.819,0.074,0.426,-2.832,0.213,-0.341,-0.350,0.005
H11,-0.163,1.807,-1.836,-0.125,1.841,-1.811,0.925,-0.577,0.052,0.008
H12,1.173,-0.756,-1.029,1.238,-0.760,-0.950,1.370,-1.733,0.013,0.049
H13,0.545,1.806,0.648,0.590,1.749,0.661,1.222,-1.698,-0.453,0.073
H14,2.165,1.183,0.131,2.203,1.242,0.160,1.767,0.750,-0.277,0.052
H15,1.272,0.227,1.307,1.298,0.272,1.321,0.053,0.604,-0.385,0.012
H16,0.180,-1.915,1.032,0.213,-1.855,1.014,0.176,0.220,-0.174,0.011
H17,-1.447,-2.268,0.426,-1.432,-2.260,0.445,0.271,0.636,0.084,0.005
H18,-2.412,-0.313,1.884,-2.367,-0.382,1.869,1.461,-0.998,0.455,0.064

Sum of the work: 1.232 eV. Energy above the relaxed shape: 1.181 eV

FC(F)/C=C/C=C\C=C/C1CC1:

atom,x (Å),y (Å),z (Å),x0 (Å),y0 (Å),z0 (Å),Fx (eV/Å),Fy (eV/Å),Fz (eV/Å),work (eV)
F1,-2.334,3.406,1.713,-2.310,3.388,1.710,1.281,-0.994,-0.221,0.025
C2,-1.280,2.454,1.594,-1.321,2.458,1.595,-3.363,-0.863,1.376,0.068
F3,-0.704,2.404,2.813,-0.698,2.416,2.809,0.252,0.150,0.024,0.002
C4,-1.882,1.104,1.249,-1.887,1.131,1.257,-0.078,1.461,1.120,0.024
C5,-1.463,0.454,0.177,-1.466,0.449,0.184,-0.324,-1.146,-0.412,0.002
C6,-1.997,-0.863,-0.201,-1.977,-0.855,-0.194,0.652,0.382,-0.232,0.007
C7,-1.484,-1.626,-1.184,-1.478,-1.614,-1.189,1.339,1.350,-0.145,0.012
C8,-0.283,-1.293,-2.027,-0.312,-1.305,-2.020,-2.915,-0.982,-0.546,0.046
C9,0.902,-0.939,-1.596,0.909,-0.949,-1.588,1.786,0.355,0.386,0.006
C10,1.374,-0.840,-0.198,1.350,-0.830,-0.192,0.105,0.424,0.016,0.001
C11,2.219,0.367,0.202,2.219,0.346,0.200,-0.026,-1.556,0.737,0.016
C12,2.847,-1.042,0.133,2.814,-1.024,0.116,-1.755,2.002,-1.049,0.056
H13,-0.620,2.801,0.876,-0.601,2.816,0.860,1.373,0.808,-1.238,0.029
H14,-2.653,0.737,1.939,-2.639,0.742,1.932,0.386,0.112,-0.366,0.004
H15,-0.690,0.892,-0.435,-0.701,0.882,-0.449,0.081,-0.026,-0.181,0.001
H16,-2.844,-1.240,0.348,-2.840,-1.218,0.353,-0.201,0.078,0.112,0.001
H17,-1.978,-2.516,-1.441,-2.004,-2.530,-1.430,-0.607,-1.121,-0.243,0.014
H18,-0.480,-1.456,-3.107,-0.447,-1.434,-3.088,0.421,0.313,0.737,0.017
H19,1.642,-0.736,-2.360,1.672,-0.759,-2.337,0.247,0.036,0.000,0.003
H20,0.667,-1.187,0.545,0.652,-1.171,0.559,0.107,0.041,-0.006,-0.001
H21,2.052,0.820,1.168,2.059,0.776,1.177,-0.043,-0.233,0.085,0.005
H22,2.482,1.073,-0.536,2.470,1.052,-0.579,0.249,0.432,-0.874,0.013
H23,3.027,-1.515,1.038,3.066,-1.527,1.036,0.523,-0.776,1.327,0.014
H24,3.493,-1.219,-0.689,3.466,-1.240,-0.718,0.511,-0.246,-0.404,0.002

Sum of the work: 0.368 eV. Energy above the relaxed shape: 0.367 eV

Nc1ccc(C/C(F)=N/O)cc1:

atom,x (Å),y (Å),z (Å),x0 (Å),y0 (Å),z0 (Å),Fx (eV/Å),Fy (eV/Å),Fz (eV/Å),work (eV)
N1,-0.536,0.965,3.606,-0.480,1.026,3.653,9.382,4.544,1.808,0.444
C2,-0.099,0.585,2.416,-0.156,0.579,2.370,2.201,-2.459,-4.619,0.051
C3,1.180,0.868,1.813,1.073,0.899,1.793,-3.373,-1.014,1.273,0.152
C4,1.441,0.230,0.520,1.412,0.400,0.542,1.164,4.313,3.650,0.390
C5,0.558,-0.333,-0.245,0.545,-0.429,-0.162,-4.224,-4.188,1.291,0.282
C6,0.921,-0.947,-1.582,0.901,-0.961,-1.529,0.248,-2.961,4.716,0.143
C7,0.096,-0.290,-2.427,0.116,-0.296,-2.603,-5.625,0.226,-9.822,0.807
F8,0.410,0.982,-2.750,0.356,1.006,-2.754,-0.180,-0.252,0.732,0.000
N9,-0.790,-0.935,-3.333,-0.730,-0.914,-3.315,3.806,0.600,5.120,0.167
O10,-1.353,-0.115,-4.221,-1.349,-0.068,-4.241,2.776,4.229,1.563,0.089
C11,-0.780,-0.772,0.484,-0.682,-0.745,0.419,7.669,2.607,-4.418,0.555
C12,-0.962,-0.370,1.668,-1.031,-0.253,1.666,-1.349,2.988,6.117,0.215
H13,-1.416,0.981,3.739,-1.468,1.090,3.830,-7.585,0.323,1.221,0.270
H14,0.008,1.932,3.894,-0.004,1.869,3.927,-2.227,-3.360,-0.491,0.111
H15,1.791,1.608,2.363,1.764,1.536,2.327,0.153,-0.724,-0.858,0.039
H16,2.279,0.701,0.134,2.368,0.664,0.108,2.044,-0.090,-1.218,0.108
H17,0.794,-2.046,-1.542,0.703,-2.028,-1.600,-0.695,0.597,-0.238,0.044
H18,1.947,-0.891,-1.690,1.961,-0.797,-1.727,2.129,0.930,-0.836,0.074
H19,-1.921,-0.637,-4.656,-1.938,-0.673,-4.696,-3.182,-2.895,-2.376,0.127
H20,-1.352,-1.377,-0.009,-1.375,-1.383,-0.115,-3.522,-3.310,-2.724,0.195
H21,-1.920,-0.606,2.149,-1.984,-0.517,2.106,0.389,-0.104,0.108,-0.019

Sum of the work: 4.245 eV. Energy above the relaxed shape: 4.381 eV